## Calculated bonds broken and formed (gas phase, 298.15 K, bond dissociation enthalpies in kJ/mol, machine-learned potential, ±2 kJ/mol)

COc1ccc(N)cc1 + ClCl (chlorine) -> Cl (hydrogen chloride) + COc1ccc(N)c(Cl)c1
Broken: H-C in COc1ccc(N)cc1 472.6, Cl-Cl in ClCl (chlorine) 242.0
Formed: H-Cl in Cl (hydrogen chloride) 431.1, C-Cl in COc1ccc(N)c(Cl)c1 412.1
ΔH = 714.6 - 843.2 = -128.6 kJ/mol

COc1ccc(O)cc1 + N (ammonia) -> Nc1ccc(O)cc1 + CO (methanol)
Broken: C-O in COc1ccc(O)cc1 423.0, N-H in N (ammonia) 448.6
Formed: C-N in Nc1ccc(O)cc1 431.5, O-H in CO (methanol) 438.1
ΔH = 871.6 - 869.6 = 2.0 kJ/mol